# Conformers, computed (isolated molecules, atoms numbered as in the SMILES, hydrogens last, ±0.1 kcal/mol)

## CO[C@@H]1C[C@@H]2CCCCC[C@@H]2N1Cc1c(O)n[nH]c1P(C)C

conformer: shape, relative energy (kcal/mol)
- 1: C1-O2-C3-C4 -84°; C11-N12-C13-C14 165°; N12-C13-C14-C15 -40°; C14-C15-O16-H43 14°; N18-C19-P20-C21 124°; hydrogen bond O16-H···N12 1.99 Å, 0.00
- 2: C1-O2-C3-C4 -74°; C11-N12-C13-C14 -91°; N12-C13-C14-C15 -33°; C14-C15-O16-H43 10°; N18-C19-P20-C21 10°; hydrogen bond O16-H···N12 1.99 Å, 1.49
- 3: C1-O2-C3-C4 -74°; C11-N12-C13-C14 -89°; N12-C13-C14-C15 -34°; C14-C15-O16-H43 11°; N18-C19-P20-C21 27°; hydrogen bond O16-H···N12 2.00 Å, 1.51
- 4: C1-O2-C3-C4 -89°; C11-N12-C13-C14 -176°; N12-C13-C14-C15 45°; C14-C15-O16-H43 -42°; N18-C19-P20-C21 -7°; hydrogen bond O16-H···O2 1.95 Å, 1.89
- 5: C1-O2-C3-C4 -180°; C11-N12-C13-C14 -74°; N12-C13-C14-C15 -40°; C14-C15-O16-H43 15°; N18-C19-P20-C21 18°; hydrogen bond O16-H···N12 1.98 Å, 3.56

## CO[C@@H]1C[C@H]2CCCCC[C@@H]2N1Cc1c(O)n[nH]c1P(C)C

- 1: C1-O2-C3-C4 -76°; C11-N12-C13-C14 174°; N12-C13-C14-C15 93°; C14-C15-O16-H43 -30°; N18-C19-P20-C21 124°; hydrogen bond O16-H···O2 1.89 Å, 0.00
- 2: C1-O2-C3-C4 -176°; C11-N12-C13-C14 -61°; N12-C13-C14-C15 100°; C14-C15-O16-H43 178°; N18-C19-P20-C21 12°, 0.09
- 3: C1-O2-C3-C4 -87°; C11-N12-C13-C14 -168°; N12-C13-C14-C15 43°; C14-C15-O16-H43 -27°; N18-C19-P20-C21 130°; hydrogen bond O16-H···N12 2.14 Å, 0.27
- 4: C1-O2-C3-C4 -83°; C11-N12-C13-C14 62°; N12-C13-C14-C15 -125°; C14-C15-O16-H43 -180°; N18-C19-P20-C21 113°, 0.69
- 5: C1-O2-C3-C4 -83°; C11-N12-C13-C14 -168°; N12-C13-C14-C15 -106°; C14-C15-O16-H43 -177°; N18-C19-P20-C21 -16°, 0.80

## CO[C@@H]1C[C@H]2CCCCC[C@H]2N1Cc1c(O)n[nH]c1P(C)C

- 1: C1-O2-C3-C4 -75°; C11-N12-C13-C14 178°; N12-C13-C14-C15 96°; C14-C15-O16-H43 -26°; N18-C19-P20-C21 0°; hydrogen bond O16-H···O2 1.92 Å, 0.00
- 2: C1-O2-C3-C4 -83°; C11-N12-C13-C14 90°; N12-C13-C14-C15 31°; C14-C15-O16-H43 -13°; N18-C19-P20-C21 135°; hydrogen bond O16-H···N12 1.92 Å, 1.11
- 3: C1-O2-C3-C4 -82°; C11-N12-C13-C14 -38°; N12-C13-C14-C15 -48°; C14-C15-O16-H43 -9°; N18-C19-P20-C21 129°; hydrogen bond O16-H···O2 1.73 Å, 1.24
- 4: C1-O2-C3-C4 -88°; C11-N12-C13-C14 173°; N12-C13-C14-C15 142°; C14-C15-O16-H43 -179°; N18-C19-P20-C21 119°, 2.06
- 5: C1-O2-C3-C4 -84°; C11-N12-C13-C14 86°; N12-C13-C14-C15 37°; C14-C15-O16-H43 -16°; N18-C19-P20-C21 24°; hydrogen bond O16-H···N12 2.00 Å, 2.32

## C1C[C@@H]2C[C@@H]3COCS[C@@H]3S[C@@H]2CO1

- 1: C4 on C3 equatorial; S11 on C12 axial; C2 on C3 axial; C6 on C5 axial; S9 on C10 equatorial; C13 on C12 equatorial; C4 on C5 equatorial; S11 on C10 axial, 0.00
- 2: differs in other angles, 6.60

## C1C[C@@H]2C[C@@H]3COCS[C@@H]3S[C@H]2CO1

- 1: differs in other angles, 0.00
- 2: differs in other angles, 0.56
- 3: differs in other angles, 5.97
- 4: differs in other angles, 6.40